Computed reaction enthalpies from bond strengths (gas phase, 298.15 K, bond dissociation enthalpies in kcal/mol, from a machine-learned potential, ±0.4 kcal/mol):

C#CCN1CC1 + [H][H] -> CN1CC1 + C#C: ΔH -5.6 kcal/mol
  broken: C-C in C#CCN1CC1 119.5, H-H in [H][H] 104.1
  formed: C-H in CN1CC1 96.0, C-H in C#C 133.2

CCC(Cl)N(C)C + Br -> CN(C)C(Cl)CCBr + [H][H]: ΔH 13.3 kcal/mol
  broken: C-H in CCC(Cl)N(C)C 101.5, Br-H in Br 87.2
  formed: C-Br in CN(C)C(Cl)CCBr 71.3, H-H in [H][H] 104.1